Enthalpies of isomers (computed, gas phase, 298.15 K):

C9H11F3O2 (±0.2 kcal/mol):

isomer,enthalpy above the lowest of these (kcal/mol)
C=C[C@H](C=O)C[C@H](C=C)OC(F)(F)F,0.0
C=C[C@H](C=O)C[C@@H](C=C)OC(F)(F)F,0.2

C6H12S (±0.17 kcal/mol):

isomer,enthalpy above the lowest of these (kcal/mol)
C[C@H]1CCC[C@@H]1S,0.0
C[C@H]1CCC[C@H]1S,1.1

C11H15FN2 (±0.6 kcal/mol):

isomer,enthalpy above the lowest of these (kcal/mol)
C/N=C(\Cc1ccc(F)cc1)N(C)C,0.0
CN(/C=C/CF)Cc1ccc(N)cc1,1.3
CN(/C=C/CN)Cc1ccc(F)cc1,7.3
FN1CCN(Cc2ccccc2)CC1,33.1